Electron affinities of radicals (calculated, gas phase, 298.15 K, ±0.5 kcal/mol)

radical               anion                  electron affinity (kcal/mol)
CC(=O)C=C([O])S(C)=O  CC(=O)C=C([O-])S(C)=O  81.8
CC(=O)C=C([O])[SiH3]  CC(=O)C=C([O-])[SiH3]  73.3
[CH2]C(=O)CC(=O)C=CO  [CH2-]C(=O)CC(=O)C=CO  45.9
CC(=O)[CH]C(=O)C=CO   CC(=O)[CH-]C(=O)C=CO   71.8
CC(=O)CC(=O)C=C[O]    CC(=O)CC(=O)C=C[O-]    74.6
CCCC(=O)C=C([O])F     CCCC(=O)C=C([O-])F     75.0